# Electron affinities of radicals, computed (isolated molecules, 298.15 K, ±0.03 eV)

{"radical": "COCCC(C#N)C[NH]", "anion": "COCCC(C#N)C[NH-]", "electron_affinity_ev": 1.444}
{"radical": "COCC[C](C#N)CN", "anion": "COCC[C-](C#N)CN", "electron_affinity_ev": 1.481}
{"radical": "CC(C)C([NH])NC(=O)c1ccccc1", "anion": "CC(C)C([NH-])NC(=O)c1ccccc1", "electron_affinity_ev": 1.626}
{"radical": "[CH2]C(=O)Oc1cccc(C=CCBr)c1", "anion": "[CH2-]C(=O)Oc1cccc(C=CCBr)c1", "electron_affinity_ev": 2.330}
{"radical": "O=C1[CH]C(c2ccc([N+](=O)[O-])cc2)N1", "anion": "O=C1[CH-]C(c2ccc([N+](=O)[O-])cc2)N1", "electron_affinity_ev": 2.387}
{"radical": "C#CCCc1cccc(S([CH2])(=O)=O)c1", "anion": "C#CCCc1cccc(S([CH2-])(=O)=O)c1", "electron_affinity_ev": 2.426}
{"radical": "CC(C)C(N)[N]C(=O)c1ccccc1", "anion": "CC(C)C(N)[N-]C(=O)c1ccccc1", "electron_affinity_ev": 3.107}
{"radical": "O=C1CC(c2ccc([N+](=O)[O-])cc2)[N]1", "anion": "O=C1CC(c2ccc([N+](=O)[O-])cc2)[N-]1", "electron_affinity_ev": 3.421}
{"radical": "[C]#CCCc1cccc(S(C)(=O)=O)c1", "anion": "[C-]#CCCc1cccc(S(C)(=O)=O)c1", "electron_affinity_ev": 3.570}